Geometry (calculated, isolated molecules, Å, at the energy minimum):

25
C12H11ClO
C 1.688 0.358 2.705
C -0.591 -0.074 -1.265
C -1.100 -1.322 -1.644
C -0.824 0.683 -3.556
H -1.209 -2.102 -0.902
O 2.728 0.735 2.213
H 1.352 1.746 0.432
C -0.220 -0.498 1.262
C -1.326 -0.562 -3.903
C -0.458 0.919 -2.236
H 2.648 -0.808 4.221
H 1.271 0.163 4.783
C -0.206 0.200 0.110
H -0.314 2.318 0.742
C -1.467 -1.571 -2.955
H -0.341 1.034 2.846
H -1.860 -2.533 -3.251
H 0.969 -1.303 3.864
C 1.651 -0.459 3.971
H -0.063 1.886 -1.957
H -0.724 1.452 -4.307
C 0.353 1.456 0.752
H -0.513 -1.503 1.533
C 0.342 0.654 2.083
Cl -1.787 -0.869 -5.542
SMILES: CC(=O)[C@@H]1C=C(c2ccc(Cl)cc2)C1